## Computed enthalpies of isomers of C11H14N2O3S (isolated molecules, 298.15 K, ±0.3 kcal/mol)

isomer,enthalpy above the lowest of these (kcal/mol)
CS(=O)(=O)c1c(N)cccc1C/C=C/C(N)=O,0.0
CS(=O)(=O)c1c(N)cccc1C/C=C\C(N)=O,1.4